## Enthalpies of homolysis (computed, gas phase, 298.15 K, ±0.02 eV)

### c1snc2c1COCC2

bond: radicals formed | enthalpy of homolysis (eV)
- C-H: [c]1snc2c1COCC2 + hydrogen atom ([H]) | 5.063
- C-H: [CH]1Cc2nscc2CO1 + hydrogen atom ([H]) | 4.217
- C-H: [CH]1COCc2csnc21 + hydrogen atom ([H]) | 3.887
- C-H: [CH]1OCCc2nscc21 + hydrogen atom ([H]) | 3.653

### c1snc2c1NCC2

- C-H: [c]1snc2c1NCC2 + hydrogen atom ([H]) | 5.106
- C-H: [CH]1Cc2nscc2N1 + hydrogen atom ([H]) | 3.967
- C-H: [CH]1CNc2csnc21 + hydrogen atom ([H]) | 3.732
- N-H: c1snc2c1[N]CC2 + hydrogen atom ([H]) | 3.621

### c1snc2c1OCCC2

- C-H: [c]1snc2c1OCCC2 + hydrogen atom ([H]) | 5.128
- C-H: [CH]1COc2csnc2C1 + hydrogen atom ([H]) | 4.346
- C-H: [CH]1CCc2nscc2O1 + hydrogen atom ([H]) | 4.164
- C-H: [CH]1CCOc2csnc21 + hydrogen atom ([H]) | 3.816

### c1snnc1CNC12CCCCC1CNCC2

- C-H: [c]1snnc1CNC12CCCCC1CNCC2 + hydrogen atom ([H]) | 5.159
- C-H: [CH]1CNCC2CCCCC12NCc1csnn1 + hydrogen atom ([H]) | 4.378
- C-C: [c]1csnn1 + [CH2]NC12CCCCC1CNCC2 | 4.356
- C-H: [CH]1CCCC2CNCCC12NCc1csnn1 + hydrogen atom ([H]) | 4.299
- C-H: c1snnc1CNC12CCCC[C]1CNCC2 + hydrogen atom ([H]) | 4.291
- C-H: [CH]1CCC2(NCc3csnn3)CCNCC2C1 + hydrogen atom ([H]) | 4.279
- C-H: [CH]1CCC2CNCCC2(NCc2csnn2)C1 + hydrogen atom ([H]) | 4.274
- C-H: [CH]1CCCC2(NCc3csnn3)CCNCC12 + hydrogen atom ([H]) | 4.251
- N-H: c1snnc1C[N]C12CCCCC1CNCC2 + hydrogen atom ([H]) | 4.150
- N-H: c1snnc1CNC12CCCCC1C[N]CC2 + hydrogen atom ([H]) | 4.095
- C-H: [CH]1NCCC2(NCc3csnn3)CCCCC12 + hydrogen atom ([H]) | 4.001
- C-H: [CH]1CC2(NCc3csnn3)CCCCC2CN1 + hydrogen atom ([H]) | 3.951
- C-N: [NH]Cc1csnn1 + C1CCC2CNCC[C]2C1 | 3.479
- C-H: [CH](NC12CCCCC1CNCC2)c1csnn1 + hydrogen atom ([H]) | 3.392
- C-N: [CH2]c1csnn1 + [NH]C12CCCCC1CNCC2 | 3.066

### c1snnc1CSC12CCCC13CCCC3CC2

- C-H: [c]1snnc1CSC12CCCC13CCCC3CC2 + hydrogen atom ([H]) | 5.164
- C-C: [c]1csnn1 + [CH2]SC12CCCC13CCCC3CC2 | 4.374
- C-H: [CH]1CC2CCC3(SCc4csnn4)CCCC23C1 + hydrogen atom ([H]) | 4.319
- C-H: [CH]1CCC23CCCC2(SCc2csnn2)CCC13 + hydrogen atom ([H]) | 4.286
- C-H: [CH]1CC2(SCc3csnn3)CCCC23CCCC13 + hydrogen atom ([H]) | 4.272
- C-H: [CH]1CC2(SCc3csnn3)CCC3CCCC32C1 + hydrogen atom ([H]) | 4.242
- C-H: [CH]1CCC2(SCc3csnn3)CCC3CCCC132 + hydrogen atom ([H]) | 4.241
- C-H: c1snnc1CSC12CCCC13CCC[C]3CC2 + hydrogen atom ([H]) | 4.239
- C-H: [CH]1CCC2CCC3(SCc4csnn4)CCCC123 + hydrogen atom ([H]) | 4.210
- C-H: [CH]1CC2CCCC23CCCC13SCc1csnn1 + hydrogen atom ([H]) | 4.190
- C-H: [CH]1CCC23CCCC2CCC13SCc1csnn1 + hydrogen atom ([H]) | 4.094
- C-H: [CH](SC12CCCC13CCCC3CC2)c1csnn1 + hydrogen atom ([H]) | 3.638
- C-S: [S]Cc1csnn1 + C1C[C]2CCC3CCCC23C1 | 3.231
- C-S: [CH2]c1csnn1 + [S]C12CCCC13CCCC3CC2 | 2.730

### C#CCC(N)CCO

- C-H: [C]#CCC(N)CCO + hydrogen atom ([H]) | 5.783
- C-C: [C]#C + [CH2]C(N)CCO | 5.454
- O-H: C#CCC(N)CC[O] + hydrogen atom ([H]) | 4.627
- N-H: C#CCC([NH])CCO + hydrogen atom ([H]) | 4.419
- C-H: C#CCC(N)[CH]CO + hydrogen atom ([H]) | 4.364
- C-O: C#CCC(N)C[CH2] + hydroxyl radical ([OH]) | 4.157
- C-H: C#CCC(N)C[CH]O + hydrogen atom ([H]) | 4.039
- C-H: C#CC[C](N)CCO + hydrogen atom ([H]) | 3.981
- C-H: C#C[CH]C(N)CCO + hydrogen atom ([H]) | 3.883
- C-C: C#CCC([CH2])N + [CH2]O | 3.857
- C-N: C#CC[CH]CCO + amino radical ([NH2]) | 3.847
- C-C: C#CC[CH]N + [CH2]CO | 3.712
- C-C: C#C[CH2] + N[CH]CCO | 3.205

### COC(=O)CCCCC[N+](=O)[O-]

- C-O: methoxy radical (C[O]) + O=[C]CCCCC[N+](=O)[O-] | 4.373
- C-H: COC(=O)C[CH]CCC[N+](=O)[O-] + hydrogen atom ([H]) | 4.351
- C-H: COC(=O)CCC[CH]C[N+](=O)[O-] + hydrogen atom ([H]) | 4.321
- C-H: [CH2]OC(=O)CCCCC[N+](=O)[O-] + hydrogen atom ([H]) | 4.314
- C-H: COC(=O)CC[CH]CC[N+](=O)[O-] + hydrogen atom ([H]) | 4.304
- C-H: COC(=O)CCCC[CH][N+](=O)[O-] + hydrogen atom ([H]) | 4.184
- C-C: CO[C]=O + [CH2]CCCC[N+](=O)[O-] | 4.114
- C-H: COC(=O)[CH]CCCC[N+](=O)[O-] + hydrogen atom ([H]) | 4.100
- C-C: [CH2]CCC(=O)OC + [CH2]C[N+](=O)[O-] | 3.977
- C-C: [CH2]CCCC(=O)OC + [CH2][N+](=O)[O-] | 3.962
- C-C: [CH2]CC(=O)OC + [CH2]CC[N+](=O)[O-] | 3.918
- C-O: methyl radical ([CH3]) + [O]C(=O)CCCCC[N+](=O)[O-] | 3.826
- C-C: [CH2]C(=O)OC + [CH2]CCC[N+](=O)[O-] | 3.753
- C-N: [CH2]CCCCC(=O)OC + O=[N+][O-] | 2.727